**Calculated geometry (isolated molecules, Å, at the energy minimum)**

20
C6H11NOS
H -0.836 -2.202 -0.519
H -1.871 -0.986 -0.877
C 0.491 1.691 0.321
H -1.115 1.559 -1.840
C 0.579 -1.809 2.578
H -1.651 -1.055 1.506
C -0.840 -0.703 0.860
C 0.807 1.869 -0.966
S -1.076 1.110 0.907
H 1.544 -2.103 2.964
H 1.810 2.216 -1.189
C 0.469 -1.131 1.438
C -0.065 1.547 -2.141
H 1.216 1.918 1.091
H 0.077 2.286 -2.926
N -0.948 -1.194 -0.513
H 0.061 -0.359 -2.014
H -0.293 -2.078 3.159
O 0.297 0.292 -2.694
H 1.346 -0.869 0.858

Structure: C=C[C@H](N)S/C=C\CO